**Computed proton affinities of COc1ccc2cccc([N+](=O)[O-])c2c1 (isolated molecules, 298.15 K, from a machine-learned potential, ±0.6 kcal/mol)**

ion formed: atom, proton affinity (kcal/mol)
C[OH+]c1ccc2cccc([N+](=O)[O-])c2c1: O, 183.9